# Enthalpies of homolysis (calculated, isolated molecules, 298.15 K, some bonds left out, ±0.5 kcal/mol)

## CC(=O)Oc1cc(C(F)F)on1

bond  radicals formed                  enthalpy of homolysis (kcal/mol)
C-H   CC(=O)Oc1[c]c(C(F)F)on1 + [H]    122.7
C-C   CC(=O)Oc1c[c]on1 + F[CH]F        109.1
C-F   CC(=O)Oc1cc([CH]F)on1 + [F]      106.0
C-O   CC([O])=O + FC(F)c1c[c]no1       102.9
C-H   [CH2]C(=O)Oc1cc(C(F)F)on1 + [H]  98.5
C-C   [CH3] + O=[C]Oc1cc(C(F)F)on1     96.0
C-H   CC(=O)Oc1cc([C](F)F)on1 + [H]    94.9
C-O   C[C]=O + [O]c1cc(C(F)F)on1       79.8

## CSCC(=O)Nc1ccccc1

bond  radicals formed              enthalpy of homolysis (kcal/mol)
C-H   CSCC(=O)Nc1cc[c]cc1 + [H]    113.4
C-H   CSCC(=O)Nc1[c]cccc1 + [H]    113.2
C-H   CSCC(=O)Nc1c[c]ccc1 + [H]    112.6
C-N   CSCC([NH])=O + [c]1ccccc1    112.0
N-H   CSCC(=O)[N]c1ccccc1 + [H]    99.3
C-H   [CH2]SCC(=O)Nc1ccccc1 + [H]  95.1
C-H   CS[CH]C(=O)Nc1ccccc1 + [H]   89.5
C-N   CSC[C]=O + [NH]c1ccccc1      85.7
C-C   [CH2]SC + O=[C]Nc1ccccc1     81.6
C-S   [CH3] + O=C(C[S])Nc1ccccc1   74.8
C-S   C[S] + [CH2]C(=O)Nc1ccccc1   71.0

## C#CON=Cc1nnon1

bond  radicals formed         enthalpy of homolysis (kcal/mol)
C-H   [C]#CON=Cc1nnon1 + [H]  127.4
C-O   [C]#C + [O]N=Cc1nnon1   86.0
N-O   C#C[O] + [N]=Cc1nnon1   16.1